Tautomers (calculated, gas phase, 298.15 K, from a machine-learned potential, ±1.5 kJ/mol):

tautomer A: tautomer B, ΔH (A to B) (kJ/mol), ΔG (A to B) (kJ/mol)
- CCc1nnc[nH]1: CCc1nc[nH]n1, -24.4, -23.9
- CCc1ncn[nH]1: CCc1nc[nH]n1, 0.6, 0.6
- CC=C1N=CNN1: CCc1nc[nH]n1, -142.2, -141.7
- C=CC1=NC=CNN1: CCc1nccnn1, -110.8, -111.9
- C=CC1=NNC=CN1: CCc1nccnn1, -95.3, -95.6
- CCc1ncnc(=N)[nH]1: CCc1ncnc(N)n1, -64.2, -65.6
- CCc1nc[nH]c(=N)n1: CCc1ncnc(N)n1, -65.4, -67.0
- CCc1nc(=N)nc[nH]1: CCc1ncnc(N)n1, -96.5, -96.1
- CC=C1N=C(O)N=CN1: CCc1ncnc(O)n1, -78.1, -77.0
- CCc1ncnc(=O)[nH]1: CCc1ncnc(O)n1, -2.8, -1.7
- CCc1nc[nH]c(=O)n1: CCc1ncnc(O)n1, -3.1, -2.1
- CC=C1N=CN=CN1: CCc1ncncn1, -77.0, -75.8
- C=C1N=C(CC)NN1: CCc1nnc(C)[nH]1, -120.1, -122.1
- C=C1NN=C(CC)N1: CCc1nnc(C)[nH]1, -93.0, -93.7
- CCc1n[nH]c(C)n1: CCc1nnc(C)[nH]1, 24.0, 25.1
- CCc1nc[nH]n1: CCc1nnc[nH]1, 24.4, 23.9
- CC=C1N=CNN1: CCc1nnc[nH]1, -117.8, -117.8
- CCc1ncn[nH]1: CCc1nnc[nH]1, 25.0, 24.5
- CC=C1NOC(=O)N1: CCc1noc(O)n1, -60.4, -57.8
- CCc1noc(=O)[nH]1: CCc1noc(O)n1, 32.9, 33.5
- CC=C1N=C(O)ON1: CCc1noc(O)n1, -115.0, -114.2
- CCc1nc(=O)o[nH]1: CCc1noc(O)n1, -18.1, -17.5